Computed reaction enthalpies from bond strengths (isolated molecules, 298.15 K, bond dissociation enthalpies in kJ/mol, machine-learned potential, ±2 kJ/mol):

Nc1ccc(Cl)nc1 + S → Nc1ccc(S)nc1 + Cl: ΔH -15.1 kJ/mol
  broken: C-Cl in Nc1ccc(Cl)nc1 391.6, S-H in S 380.5
  formed: C-S in Nc1ccc(S)nc1 356.1, Cl-H in Cl 431.1